# Enthalpies of isomers (computed, gas phase, 298.15 K)

## C11H12O3 (±0.01 eV)

{"isomer": "COC(=O)[C@H]1O[C@H]1Cc1ccccc1", "delta_h_relative_to_the_lowest_isomer_listed_ev": 0.000}
{"isomer": "COC(=O)[C@H]1O[C@@H]1Cc1ccccc1", "delta_h_relative_to_the_lowest_isomer_listed_ev": 0.005}

## C13H19F2N3O2 (±0.013 eV)

{"isomer": "NNc1ccccc1CO[C@H]1CCOC[C@]1(N)C(F)F", "delta_h_relative_to_the_lowest_isomer_listed_ev": 0.000}
{"isomer": "NNc1ccccc1CO[C@H]1CCOC[C@@]1(N)C(F)F", "delta_h_relative_to_the_lowest_isomer_listed_ev": 0.213}

## C7H15N5O3S (±0.03 eV)

{"isomer": "CC(C)N(O)[C@H]1N[C@H](S(N)(=O)=O)N[C@@H]1C#N", "delta_h_relative_to_the_lowest_isomer_listed_ev": 0.000}
{"isomer": "CC(C)c1nonc1[C@](C)(NN)S(N)(=O)=O", "delta_h_relative_to_the_lowest_isomer_listed_ev": 0.889}

## C13H16N4O (±0.012 eV)

{"isomer": "CC(C)c1c[nH]c(/C=N/c2ccc(NO)cc2)n1", "delta_h_relative_to_the_lowest_isomer_listed_ev": 0.000}
{"isomer": "CC(C)c1c[nH]c(/C=N\\c2ccc(NO)cc2)n1", "delta_h_relative_to_the_lowest_isomer_listed_ev": 0.161}

## C9H11ClO2 (±0.02 eV)

{"isomer": "O[C@H](CCl)COc1ccccc1", "delta_h_relative_to_the_lowest_isomer_listed_ev": 0.000}
{"isomer": "OC[C@H](CCl)Oc1ccccc1", "delta_h_relative_to_the_lowest_isomer_listed_ev": 0.058}

## C8H14O2 (±0.02 eV)

{"isomer": "O=C(O)CCCC1CCC1", "delta_h_relative_to_the_lowest_isomer_listed_ev": 0.000}
{"isomer": "COC[C@H]1CC[C@H]1C(C)=O", "delta_h_relative_to_the_lowest_isomer_listed_ev": 1.140}